# Computed conformers (isolated molecules, atoms numbered as in the SMILES, hydrogens last, ±0.4 kJ/mol)

## CS[C@H]1CCN(C(N)=O)C1

{"conformer": "1", "shape": "C1-S2-C3-C4 -179°; C5-N6-C7-N8 -3°; N6-C7-N8-H19 32°", "energy_above_the_lowest_kj_per_mol": 0.00}
{"conformer": "2", "shape": "C1-S2-C3-C4 178°; C5-N6-C7-N8 13°; N6-C7-N8-H19 29°", "energy_above_the_lowest_kj_per_mol": 0.95}
{"conformer": "3", "shape": "C1-S2-C3-C4 68°; C5-N6-C7-N8 -175°; N6-C7-N8-H19 -31°", "energy_above_the_lowest_kj_per_mol": 1.55}
{"conformer": "4", "shape": "C1-S2-C3-C4 177°; C5-N6-C7-N8 169°; N6-C7-N8-H19 28°", "energy_above_the_lowest_kj_per_mol": 3.13}
{"conformer": "5", "shape": "C1-S2-C3-C4 68°; C5-N6-C7-N8 11°; N6-C7-N8-H19 165°", "energy_above_the_lowest_kj_per_mol": 3.43}

## CS[C@H]1CCN(C)C1

{"conformer": "1", "shape": "C1-S2-C3-C4 73°", "energy_above_the_lowest_kj_per_mol": 0.00}
{"conformer": "2", "shape": "C1-S2-C3-C4 177°", "energy_above_the_lowest_kj_per_mol": 0.82}
{"conformer": "3", "shape": "C1-S2-C3-C4 -65°", "energy_above_the_lowest_kj_per_mol": 1.22}
{"conformer": "4", "shape": "C1-S2-C3-C4 -55°", "energy_above_the_lowest_kj_per_mol": 2.85}
{"conformer": "5", "shape": "C1-S2-C3-C4 64°", "energy_above_the_lowest_kj_per_mol": 4.12}

## CS[C@H]1CCN(CN)C1

{"conformer": "1", "shape": "C1-S2-C3-C4 72°; C5-N6-C7-N8 -175°; N6-C7-N8-H20 51°", "energy_above_the_lowest_kj_per_mol": 0.00}
{"conformer": "2", "shape": "C1-S2-C3-C4 73°; C5-N6-C7-N8 -70°; N6-C7-N8-H20 68°", "energy_above_the_lowest_kj_per_mol": 0.14}
{"conformer": "3", "shape": "C1-S2-C3-C4 176°; C5-N6-C7-N8 -69°; N6-C7-N8-H20 -51°", "energy_above_the_lowest_kj_per_mol": 0.74}
{"conformer": "4", "shape": "C1-S2-C3-C4 179°; C5-N6-C7-N8 -173°; N6-C7-N8-H20 -68°", "energy_above_the_lowest_kj_per_mol": 1.07}
{"conformer": "5", "shape": "C1-S2-C3-C4 -66°; C5-N6-C7-N8 174°; N6-C7-N8-H20 68°", "energy_above_the_lowest_kj_per_mol": 1.26}

## CS[C@H]1CCN(F)C1

{"conformer": "1", "shape": "C1-S2-C3-C4 73°", "energy_above_the_lowest_kj_per_mol": 0.00}
{"conformer": "2", "shape": "C1-S2-C3-C4 -179°", "energy_above_the_lowest_kj_per_mol": 0.94}
{"conformer": "3", "shape": "C1-S2-C3-C4 -57°", "energy_above_the_lowest_kj_per_mol": 3.44}
{"conformer": "4", "shape": "C1-S2-C3-C4 179°", "energy_above_the_lowest_kj_per_mol": 9.62}
{"conformer": "5", "shape": "C1-S2-C3-C4 -60°", "energy_above_the_lowest_kj_per_mol": 10.89}

## CS[C@H]1CCN(N)C1

{"conformer": "1", "shape": "C1-S2-C3-C4 73°; C5-N6-N7-H17 -163°", "energy_above_the_lowest_kj_per_mol": 0.00}
{"conformer": "2", "shape": "C1-S2-C3-C4 178°; C5-N6-N7-H17 36°", "energy_above_the_lowest_kj_per_mol": 0.70}
{"conformer": "3", "shape": "C1-S2-C3-C4 179°; C5-N6-N7-H17 -164°", "energy_above_the_lowest_kj_per_mol": 1.12}
{"conformer": "4", "shape": "C1-S2-C3-C4 -65°; C5-N6-N7-H17 162°", "energy_above_the_lowest_kj_per_mol": 1.42}
{"conformer": "5", "shape": "C1-S2-C3-C4 -59°; C5-N6-N7-H17 36°", "energy_above_the_lowest_kj_per_mol": 3.44}

## CSN1CC[C@H](C(C)(C)C)C1

{"conformer": "1", "shape": "C1-S2-N3-C4 64°; C5-C6-C7-C8 65°", "energy_above_the_lowest_kj_per_mol": 0.00}
{"conformer": "2", "shape": "C1-S2-N3-C4 123°; C5-C6-C7-C8 -64°", "energy_above_the_lowest_kj_per_mol": 3.46}
{"conformer": "3", "shape": "C1-S2-N3-C4 -128°; C5-C6-C7-C8 -180°", "energy_above_the_lowest_kj_per_mol": 4.50}
{"conformer": "4", "shape": "C1-S2-N3-C4 118°; C5-C6-C7-C8 -57°", "energy_above_the_lowest_kj_per_mol": 8.95}
{"conformer": "5", "shape": "C1-S2-N3-C4 124°; C5-C6-C7-C8 -58°", "energy_above_the_lowest_kj_per_mol": 9.14}